# Calculated conformers (isolated molecules, atoms numbered as in the SMILES, hydrogens last, ±0.4 kJ/mol)

## urea, NC(N)=O

| conformer | shape | relative energy (kJ/mol) |
| --- | --- | --- |
| 1 | H5-N1-C2-N3 -30°; N1-C2-N3-H7 -166° | 0.0 |
| 2 | H5-N1-C2-N3 168°; N1-C2-N3-H7 -21° | 3.9 |

## NCNC(=O)NC1CC1

| conformer | shape | relative energy (kJ/mol) |
| --- | --- | --- |
| 1 | H10-N1-C2-N3 56°; N1-C2-N3-C4 72°; C2-N3-C4-O5 -7°; N3-C4-N6-C7 17°; C4-N6-C7-C8 -83° | 0.0 |
| 2 | H10-N1-C2-N3 -75°; N1-C2-N3-C4 71°; C2-N3-C4-O5 14°; N3-C4-N6-C7 -15°; C4-N6-C7-C8 84° | 2.3 |
| 3 | H10-N1-C2-N3 -176°; N1-C2-N3-C4 76°; C2-N3-C4-O5 157°; N3-C4-N6-C7 -173°; C4-N6-C7-C8 -83°; hydrogen bond N6-H···N1 2.14 Å | 6.9 |
| 4 | H10-N1-C2-N3 -75°; N1-C2-N3-C4 164°; C2-N3-C4-O5 -10°; N3-C4-N6-C7 18°; C4-N6-C7-C8 -85° | 8.7 |
| 5 | H10-N1-C2-N3 -179°; N1-C2-N3-C4 77°; C2-N3-C4-O5 153°; N3-C4-N6-C7 -178°; C4-N6-C7-C8 142°; hydrogen bond N6-H···N1 2.12 Å | 10.0 |

## NCNC(=O)NC1CCC1

| conformer | shape | relative energy (kJ/mol) |
| --- | --- | --- |
| 1 | H11-N1-C2-N3 -177°; N1-C2-N3-C4 76°; C2-N3-C4-O5 155°; N3-C4-N6-C7 -173°; C4-N6-C7-C8 86°; hydrogen bond N6-H···N1 2.14 Å | 0.0 |
| 2 | H11-N1-C2-N3 177°; N1-C2-N3-C4 -75°; C2-N3-C4-O5 -155°; N3-C4-N6-C7 174°; C4-N6-C7-C8 -52°; hydrogen bond N6-H···N1 2.10 Å | 3.0 |
| 3 | H11-N1-C2-N3 -60°; N1-C2-N3-C4 64°; C2-N3-C4-O5 10°; N3-C4-N6-C7 -170°; C4-N6-C7-C8 -175° | 6.0 |
| 4 | H11-N1-C2-N3 -62°; N1-C2-N3-C4 -60°; C2-N3-C4-O5 154°; N3-C4-N6-C7 -173°; C4-N6-C7-C8 145° | 9.9 |
| 5 | H11-N1-C2-N3 165°; N1-C2-N3-C4 173°; C2-N3-C4-O5 -10°; N3-C4-N6-C7 7°; C4-N6-C7-C8 170° | 12.7 |

## NCNC(=O)N[C@@H]1CO1

| conformer | shape | relative energy (kJ/mol) |
| --- | --- | --- |
| 1 | H10-N1-C2-N3 58°; N1-C2-N3-C4 66°; C2-N3-C4-O5 8°; N3-C4-N6-C7 -21°; C4-N6-C7-C8 151° | 0.0 |
| 2 | H10-N1-C2-N3 63°; N1-C2-N3-C4 -74°; C2-N3-C4-O5 7°; N3-C4-N6-C7 -23°; C4-N6-C7-C8 149° | 2.5 |
| 3 | H10-N1-C2-N3 61°; N1-C2-N3-C4 -66°; C2-N3-C4-O5 -8°; N3-C4-N6-C7 -165°; C4-N6-C7-C8 175° | 4.4 |
| 4 | H10-N1-C2-N3 66°; N1-C2-N3-C4 73°; C2-N3-C4-O5 159°; N3-C4-N6-C7 -169°; C4-N6-C7-C8 -105°; hydrogen bond N6-H···N1 2.12 Å | 10.2 |
| 5 | H10-N1-C2-N3 77°; N1-C2-N3-C4 -170°; C2-N3-C4-O5 8°; N3-C4-N6-C7 -20°; C4-N6-C7-C8 151° | 11.7 |

## NCNC(=O)NC=O

| conformer | shape | relative energy (kJ/mol) |
| --- | --- | --- |
| 1 | H9-N1-C2-N3 57°; N1-C2-N3-C4 69°; C2-N3-C4-O5 2°; N3-C4-N6-C7 2°; C4-N6-C7-O8 0°; hydrogen bond N3-H···O8 1.94 Å | 0.0 |
| 2 | H9-N1-C2-N3 168°; N1-C2-N3-C4 72°; C2-N3-C4-O5 6°; N3-C4-N6-C7 4°; C4-N6-C7-O8 -1°; hydrogen bond N3-H···O8 1.95 Å | 7.7 |
| 3 | H9-N1-C2-N3 59°; N1-C2-N3-C4 67°; C2-N3-C4-O5 6°; N3-C4-N6-C7 178°; C4-N6-C7-O8 179° | 17.8 |
| 4 | H9-N1-C2-N3 174°; N1-C2-N3-C4 -72°; C2-N3-C4-O5 -156°; N3-C4-N6-C7 -178°; C4-N6-C7-O8 -176°; hydrogen bond N6-H···N1 2.08 Å | 18.5 |
| 5 | H9-N1-C2-N3 -78°; N1-C2-N3-C4 73°; C2-N3-C4-O5 10°; N3-C4-N6-C7 178°; C4-N6-C7-O8 178° | 20.8 |

## NCNC(=O)NCC(=O)O

| conformer | shape | relative energy (kJ/mol) |
| --- | --- | --- |
| 1 | H11-N1-C2-N3 -55°; N1-C2-N3-C4 -75°; C2-N3-C4-O5 9°; N3-C4-N6-C7 -169°; C4-N6-C7-C8 146° | 0.0 |
| 2 | H11-N1-C2-N3 -63°; N1-C2-N3-C4 72°; C2-N3-C4-O5 -4°; N3-C4-N6-C7 166°; C4-N6-C7-C8 -72° | 0.7 |
| 3 | H11-N1-C2-N3 62°; N1-C2-N3-C4 71°; C2-N3-C4-O5 161°; N3-C4-N6-C7 -167°; C4-N6-C7-C8 78°; hydrogen bond N6-H···N1 2.09 Å | 0.7 |
| 4 | H11-N1-C2-N3 -57°; N1-C2-N3-C4 68°; C2-N3-C4-O5 -164°; N3-C4-N6-C7 167°; C4-N6-C7-C8 81°; hydrogen bond O10-H···O5 1.73 Å | 7.9 |
| 5 | H11-N1-C2-N3 165°; N1-C2-N3-C4 169°; C2-N3-C4-O5 -11°; N3-C4-N6-C7 170°; C4-N6-C7-C8 -156° | 8.2 |